**Computed isomers of C7H14NO2P (gas phase, 298.15 K, from a machine-learned potential, ±0.9 kJ/mol)**

isomer: relative enthalpy (kJ/mol)
CC(=O)NC/C=C/P(C)(C)=O: 8
CC(=O)NC/C=C\P(C)(C)=O: 0